**Reaction enthalpies from bond strengths, computed (gas phase, 298.15 K, bond dissociation enthalpies in kJ/mol, from a machine-learned potential, ±1.9 kJ/mol)**

Cn1cnnn1 + ClCl -> Cl + ClCn1cnnn1
Broken: H-C in Cn1cnnn1 403.8, Cl-Cl in ClCl 242.0
Formed: H-Cl in Cl 431.1, C-Cl in ClCn1cnnn1 318.9
ΔH = 645.8 - 750.0 = -104.2 kJ/mol